## Computed geometry and vibrations (gas phase, Å, at the energy minimum)

### N#Cc1ccc(C[SiH2]Cc2ccccc2)cc1, C15H15NSi

32
C15H15NSi
N 1.2292 -3.7093 3.3058
C 1.3408 -2.9459 2.4412
C 1.4670 -1.9941 1.3771
C 2.2853 -0.8739 1.5337
C 2.3748 0.0592 0.5132
C 1.6593 -0.1028 -0.6766
C 1.7137 0.9496 -1.7455
Si 0.7453 2.5015 -1.2917
C -1.1156 2.2452 -1.2680
C -1.5891 1.0826 -0.4357
C -2.3220 0.0460 -1.0126
C -2.7447 -1.0416 -0.2537
C -2.4381 -1.1095 1.0996
C -1.7113 -0.0789 1.6884
C -1.2936 1.0061 0.9283
C 0.8619 -1.2383 -0.8248
C 0.7581 -2.1771 0.1894
H 2.8392 -0.7400 2.4517
H 3.0017 0.9316 0.6443
H 1.3433 0.5544 -2.6934
H 2.7469 1.2639 -1.9128
H 1.0574 3.5645 -2.2727
H 1.2084 2.9445 0.0417
H -1.4604 2.1289 -2.2980
H -1.5548 3.1784 -0.9023
H -2.5668 0.0928 -2.0665
H -3.3131 -1.8334 -0.7220
H -2.7588 -1.9551 1.6917
H -1.4656 -0.1240 2.7403
H -0.7234 1.7986 1.3967
H 0.3007 -1.3801 -1.7383
H 0.1244 -3.0439 0.0715

Harmonic vibrations (cm^-1): 23, 41, 51, 66, 87, 110, 130, 161, 181, 250, 286, 324, 334, 403, 407, 411, 456, 471, 491, 549, 554, 574, 611, 627, 656, 660, 670, 710, 732, 741, 764, 811, 824, 830, 837, 847, 857, 860, 906, 928, 962, 970, 984, 986, 1005, 1018, 1040, 1050, 1089, 1105, 1143, 1151, 1174, 1184, 1193, 1198, 1201, 1222, 1244, 1249, 1318, 1327, 1345, 1362, 1443, 1447, 1455, 1487, 1531, 1545, 1609, 1628, 1650, 1657, 2231, 2234, 2276, 3022, 3034, 3075, 3089, 3165, 3169, 3178, 3184, 3186, 3192, 3205, 3206, 3209
Zero-point energy: 158.5 kcal/mol
Entropy at 298.15 K (vibrations below 60 cm^-1 counted as 60): 526.9 J/(mol K)
Rotational constants (GHz): 0.621, 0.381, 0.279

### N#Cc1ccc(C[SiH2]S)cc1, C8H9NSSi

20
C8H9NSSi
N -2.1102 2.9670 -3.3510
C -1.6570 2.1691 -2.6441
C -1.0931 1.1847 -1.7674
C -1.8050 0.7569 -0.6458
C -1.2524 -0.1933 0.2002
C 0.0109 -0.7343 -0.0540
C 0.6285 -1.7180 0.8925
Si 1.6869 -0.8447 2.1771
S 0.5330 0.4894 3.3671
C 0.7122 -0.2936 -1.1798
C 0.1703 0.6540 -2.0341
H -2.7836 1.1682 -0.4450
H -1.8065 -0.5220 1.0689
H 1.2681 -2.4208 0.3536
H -0.1386 -2.2946 1.4108
H 2.7663 -0.1240 1.4759
H 2.2513 -1.8138 3.1328
H 0.2102 1.2857 2.3378
H 1.6920 -0.7011 -1.3899
H 0.7165 0.9852 -2.9054

Harmonic vibrations (cm^-1): 34, 53, 74, 114, 150, 182, 213, 273, 343, 404, 409, 458, 504, 516, 548, 560, 621, 654, 686, 727, 738, 769, 831, 839, 853, 865, 897, 951, 975, 989, 1040, 1100, 1145, 1181, 1199, 1221, 1244, 1316, 1346, 1444, 1454, 1545, 1608, 1657, 2250, 2267, 2280, 2690, 3042, 3102, 3182, 3187, 3208, 3209
Zero-point energy: 90.3 kcal/mol
Entropy at 298.15 K (vibrations below 60 cm^-1 counted as 60): 449.0 J/(mol K)
Rotational constants (GHz): 1.816, 0.403, 0.365

### N#Cc1ccc(C[SiH2]c2ccc(C#N)cc2)cc1, C15H12N2Si

30
C15H12N2Si
N 3.6790 4.1769 -0.5623
C 2.6813 3.6410 -0.3193
C 1.4463 2.9766 -0.0208
C 1.4040 1.9874 0.9628
C 0.2053 1.3508 1.2475
C -0.9674 1.6855 0.5667
C -2.2458 0.9500 0.8336
Si -2.4730 -0.4554 -0.4016
C -0.9826 -1.5760 -0.3611
C 0.1982 -1.2220 -1.0282
C 1.3310 -2.0199 -0.9566
C 1.2954 -3.1978 -0.2077
C 2.4614 -4.0306 -0.1276
N 3.3995 -4.7064 -0.0592
C 0.1302 -3.5731 0.4621
C -0.9945 -2.7632 0.3808
C -0.9083 2.6761 -0.4175
C 0.2829 3.3215 -0.7117
H 2.3058 1.7247 1.4964
H 0.1792 0.5810 2.0074
H -3.1036 1.6208 0.7552
H -2.2458 0.5321 1.8417
H -3.6758 -1.2402 -0.0548
H -2.6099 0.1285 -1.7516
H 0.2383 -0.3099 -1.6105
H 2.2382 -1.7399 -1.4721
H 0.1136 -4.4893 1.0343
H -1.8950 -3.0659 0.8999
H -1.8070 2.9453 -0.9568
H 0.3189 4.0912 -1.4689

Harmonic vibrations (cm^-1): 15, 21, 39, 58, 66, 101, 128, 151, 156, 213, 237, 282, 335, 340, 395, 406, 407, 426, 462, 538, 548, 551, 556, 564, 570, 647, 655, 663, 700, 729, 731, 751, 789, 802, 837, 843, 852, 863, 865, 892, 950, 974, 981, 988, 996, 1040, 1042, 1100, 1126, 1132, 1145, 1180, 1199, 1204, 1221, 1226, 1244, 1288, 1316, 1340, 1346, 1419, 1444, 1456, 1534, 1545, 1588, 1608, 1646, 1657, 2243, 2250, 2279, 2281, 3044, 3099, 3170, 3174, 3179, 3181, 3206, 3207, 3208, 3209
Zero-point energy: 139.9 kcal/mol
Entropy at 298.15 K (vibrations below 60 cm^-1 counted as 60): 546.3 J/(mol K)
Rotational constants (GHz): 0.497, 0.254, 0.181

### N#Cc1ccc(C[SiH2]c2ccc(Cl)cc2)cc1, C14H12ClNSi

29
C14H12ClNSi
N 2.1815 0.1097 5.0502
C 1.4174 0.2401 4.1895
C 0.4736 0.3992 3.1223
C -0.7297 -0.3086 3.1418
C -1.6357 -0.1533 2.1040
C -1.3665 0.7048 1.0339
C -2.3117 0.8023 -0.1240
Si -1.9962 -0.6021 -1.3447
C -0.2060 -0.6198 -1.8479
C 0.2120 -0.0503 -3.0559
C 1.5558 -0.0026 -3.4097
C 2.4981 -0.5342 -2.5401
Cl 4.1733 -0.4803 -2.9670
C 2.1213 -1.1116 -1.3342
C 0.7742 -1.1498 -0.9983
C -0.1592 1.4075 1.0310
C 0.7551 1.2631 2.0629
H -0.9466 -0.9723 3.9661
H -2.5656 -0.7066 2.1220
H -3.3481 0.7417 0.2128
H -2.1874 1.7535 -0.6435
H -2.3397 -1.8723 -0.6720
H -2.8401 -0.4162 -2.5436
H -0.5193 0.3613 -3.7404
H 1.8722 0.4366 -4.3443
H 2.8725 -1.5205 -0.6747
H 0.4889 -1.5986 -0.0547
H 0.0697 2.0691 0.2063
H 1.6864 1.8105 2.0520

Harmonic vibrations (cm^-1): 14, 22, 40, 60, 69, 108, 143, 161, 178, 259, 301, 311, 327, 342, 403, 407, 408, 461, 496, 531, 544, 548, 565, 637, 654, 660, 697, 725, 729, 748, 756, 799, 833, 837, 851, 853, 864, 892, 950, 971, 974, 988, 989, 1036, 1040, 1098, 1111, 1120, 1142, 1147, 1177, 1199, 1208, 1222, 1244, 1286, 1317, 1332, 1345, 1412, 1444, 1456, 1521, 1545, 1598, 1608, 1628, 1658, 2239, 2246, 2280, 3045, 3101, 3166, 3170, 3180, 3183, 3207, 3209, 3210, 3211
Zero-point energy: 135.0 kcal/mol
Entropy at 298.15 K (vibrations below 60 cm^-1 counted as 60): 535.3 J/(mol K)
Rotational constants (GHz): 0.488, 0.248, 0.177

### N#Cc1ccc(C[SiH2]c2cccs2)cc1, C12H11NSSi

26
C12H11NSSi
N -0.7441 -5.2401 -0.0527
C -0.4396 -4.1584 -0.3340
C -0.0605 -2.8191 -0.6767
C -0.5033 -2.2500 -1.8715
C -0.1313 -0.9538 -2.1946
C 0.6879 -0.2061 -1.3452
C 1.0379 1.2139 -1.6706
Si -0.2189 2.3966 -0.9139
C -0.3105 2.0925 0.9073
C -1.2644 1.3596 1.5767
C -0.9702 1.1612 2.9509
C 0.2131 1.7412 3.3140
S 0.9531 2.5284 1.9904
C 1.1209 -0.7896 -0.1511
C 0.7555 -2.0835 0.1843
H -1.1318 -2.8239 -2.5366
H -0.4787 -0.5164 -3.1213
H 1.0707 1.3712 -2.7500
H 2.0220 1.4681 -1.2722
H -1.5549 2.1213 -1.4789
H 0.1828 3.7881 -1.2020
H -2.1461 0.9680 1.0904
H -1.6030 0.6187 3.6360
H 0.6731 1.7599 4.2877
H 1.7453 -0.2201 0.5247
H 1.0949 -2.5275 1.1087

Harmonic vibrations (cm^-1): 16, 29, 42, 61, 77, 129, 153, 176, 228, 283, 342, 398, 407, 410, 462, 478, 541, 549, 562, 580, 621, 654, 674, 706, 726, 732, 742, 768, 796, 837, 851, 854, 863, 868, 889, 925, 950, 973, 987, 1027, 1040, 1078, 1098, 1108, 1145, 1179, 1199, 1222, 1244, 1247, 1317, 1346, 1361, 1445, 1447, 1455, 1540, 1545, 1608, 1658, 2245, 2253, 2279, 3043, 3098, 3180, 3181, 3204, 3208, 3209, 3223, 3252
Zero-point energy: 120.1 kcal/mol
Entropy at 298.15 K (vibrations below 60 cm^-1 counted as 60): 505.3 J/(mol K)
Rotational constants (GHz): 0.802, 0.307, 0.249

### N#Cc1ccc([SiH2]CF)cc1, C8H8FNSi

19
C8H8FNSi
N 2.4851 4.2347 -1.1970
C 1.9802 3.2374 -0.8941
C 1.3601 2.0007 -0.5128
C 0.5963 1.2893 -1.4401
C 0.0052 0.0917 -1.0662
C 0.1608 -0.4169 0.2311
Si -0.6225 -2.0330 0.7328
C -2.4594 -2.0388 0.3000
F -2.5982 -1.9085 -1.0903
C 0.9246 0.3171 1.1460
C 1.5240 1.5160 0.7846
H 0.4735 1.6767 -2.4409
H -0.5886 -0.4491 -1.7907
H -0.4806 -2.1962 2.1943
H 0.0123 -3.1652 0.0326
H -2.9441 -2.9702 0.5954
H -2.9990 -1.2128 0.7645
H 1.0561 -0.0491 2.1556
H 2.1140 2.0762 1.4951

Harmonic vibrations (cm^-1): 18, 61, 76, 127, 137, 201, 217, 287, 336, 394, 422, 541, 554, 562, 568, 651, 669, 691, 752, 789, 814, 845, 867, 900, 952, 983, 999, 1028, 1043, 1127, 1133, 1205, 1228, 1249, 1287, 1326, 1343, 1421, 1476, 1536, 1588, 1648, 2248, 2260, 2282, 3048, 3104, 3179, 3188, 3209, 3210
Zero-point energy: 85.5 kcal/mol
Entropy at 298.15 K (vibrations below 60 cm^-1 counted as 60): 438.2 J/(mol K)
Rotational constants (GHz): 2.592, 0.440, 0.389